Bonds broken and formed (calculated, isolated molecules, 298.15 K, bond dissociation enthalpies in kJ/mol, from a machine-learned potential, ±2 kJ/mol)

CCc1cccc(CCN)c1 + F -> NCCc1cccc(F)c1 + CC: ΔH 45 kJ/mol
  broken: C-C in CCc1cccc(CCN)c1 427, F-H in F 570
  formed: C-F in NCCc1cccc(F)c1 529, C-H in CC 423